Conformers of CN(C)CC(=O)OCCN, calculated (isolated molecules, atoms numbered as in the SMILES, hydrogens last, from a machine-learned potential, ±0.4 kJ/mol)

conformer: shape | relative energy (kJ/mol)
- 1: C1-N2-C4-C5 -65°; N2-C4-C5-O6 1°; C4-C5-O7-C8 -179°; C5-O7-C8-C9 -180°; O7-C8-C9-N10 -64° | 0.00
- 2: C1-N2-C4-C5 168°; N2-C4-C5-O6 -2°; C4-C5-O7-C8 180°; C5-O7-C8-C9 179°; O7-C8-C9-N10 -64° | 2.63
- 3: C1-N2-C4-C5 -62°; N2-C4-C5-O6 -78°; C4-C5-O7-C8 -176°; C5-O7-C8-C9 178°; O7-C8-C9-N10 -65° | 2.93
- 4: C1-N2-C4-C5 71°; N2-C4-C5-O6 -4°; C4-C5-O7-C8 -180°; C5-O7-C8-C9 179°; O7-C8-C9-N10 -64° | 2.95
- 5: C1-N2-C4-C5 71°; N2-C4-C5-O6 -103°; C4-C5-O7-C8 -166°; C5-O7-C8-C9 77°; O7-C8-C9-N10 52° | 3.67